Reaction enthalpies from bond strengths, calculated (gas phase, 298.15 K, bond dissociation enthalpies in kJ/mol, ±2 kJ/mol):

Cc1ccc2nc(S)[nH]c2c1 + Cl -> CCl + Sc1nc2ccccc2[nH]1
Broken: C-C in Cc1ccc2nc(S)[nH]c2c1 432, Cl-H in Cl 431
Formed: C-Cl in CCl 350, C-H in Sc1nc2ccccc2[nH]1 474
ΔH = 863 - 824 = 39 kJ/mol

Cc1nc2ccc(C#N)cc2[nH]1 + C -> CC#N + Cc1nc2ccccc2[nH]1
Broken: C-C in Cc1nc2ccc(C#N)cc2[nH]1 565, C-H in C 438
Formed: C-C in CC#N 512, C-H in Cc1nc2ccccc2[nH]1 473
ΔH = 1003 - 985 = 18 kJ/mol